Deprotonation enthalpies, calculated (isolated molecules, 298.15 K, ±0.6 kcal/mol):

**CC(=O)Oc1ccc2cccc(C(C)(C)C)c2c1**

ion formed: atom | deprotonation enthalpy (kcal/mol)
[CH2-]C(=O)Oc1ccc2cccc(C(C)(C)C)c2c1: C | 358.2

**O=C(O)c1ccc(S)nn1**

O=C(O)c1ccc([S-])nn1: S | 320.5
O=C([O-])c1ccc(S)nn1: O | 337.3

**C=CCC1CC(=O)NC1=O**

C=CCC1CC(=O)[N-]C1=O: N | 341.6
C=CC[C-]1CC(=O)NC1=O: C | 356.8
C=CCC1[CH-]C(=O)NC1=O: C | 358.2

**CC(=O)CCCC(Cl)c1ccc(Cl)cc1**

[CH2-]C(=O)CCCC(Cl)c1ccc(Cl)cc1: C | 354.0
CC(=O)[CH-]CCC(Cl)c1ccc(Cl)cc1: C | 354.1

**CC(=O)OCOc1cccc(N(C)C)c1**

[CH2-]C(=O)OCOc1cccc(N(C)C)c1: C | 364.0